Computed bond dissociation enthalpies (gas phase, 298.15 K, some bonds left out, machine-learned potential, ±0.02 eV)

NC(=O)c1cc(Cl)no1

bond	radicals formed	bond dissociation enthalpy (eV)
C-H	NC(=O)c1[c]c(Cl)no1 + [H]	5.378
N-H	[NH]C(=O)c1cc(Cl)no1 + [H]	5.008
C-C	N[C]=O + Clc1c[c]on1	4.635
C-N	[NH2] + O=[C]c1cc(Cl)no1	4.490
C-Cl	NC(=O)c1c[c]no1 + [Cl]	4.248

CC(C)(CN)S(C)(=O)=O

bond	radicals formed	bond dissociation enthalpy (eV)
C-H	[CH2]S(=O)(=O)C(C)(C)CN + [H]	4.509
C-H	[CH2]C(C)(CN)S(C)(=O)=O + [H]	4.383
N-H	CC(C)(C[NH])S(C)(=O)=O + [H]	4.292
C-H	CC(C)([CH]N)S(C)(=O)=O + [H]	3.832
C-C	[CH3] + C[C](CN)S(C)(=O)=O	3.794
C-N	[CH2]C(C)(C)S(C)(=O)=O + [NH2]	3.685
C-C	C[C](C)S(C)(=O)=O + [CH2]N	3.472
C-S	C[C](C)CN + C[S](=O)=O	3.080
C-S	CC(C)(CN)[S](=O)=O + [CH3]	3.002

CS(=O)(=O)C1CC(C(F)(F)F)CO1

bond	radicals formed	bond dissociation enthalpy (eV)
C-F	CS(=O)(=O)C1CC([C](F)F)CO1 + [F]	5.536
C-H	[CH2]S(=O)(=O)C1CC(C(F)(F)F)CO1 + [H]	4.542
C-H	CS(=O)(=O)C1C[C](C(F)(F)F)CO1 + [H]	4.371
C-H	CS(=O)(=O)C1[CH]C(C(F)(F)F)CO1 + [H]	4.301
C-C	CS(=O)(=O)C1C[CH]CO1 + F[C](F)F	4.273
C-H	CS(=O)(=O)[C]1CC(C(F)(F)F)CO1 + [H]	4.194
C-H	CS(=O)(=O)C1CC(C(F)(F)F)[CH]O1 + [H]	4.179
C-S	[CH3] + O=[S](=O)C1CC(C(F)(F)F)CO1	3.087
C-S	C[S](=O)=O + FC(F)(F)C1C[CH]OC1	2.968

COCOC(=O)CC(N)=O

bond	radicals formed	bond dissociation enthalpy (eV)
N-H	COCOC(=O)CC([NH])=O + [H]	4.955
C-N	COCOC(=O)C[C]=O + [NH2]	4.384
C-H	[CH2]OCOC(=O)CC(N)=O + [H]	4.269
C-H	CO[CH]OC(=O)CC(N)=O + [H]	4.254
C-O	COC[O] + NC(=O)C[C]=O	4.230
C-H	COCOC(=O)[CH]C(N)=O + [H]	4.014
C-O	[CH2]OC + NC(=O)CC([O])=O	3.970
C-C	COCO[C]=O + [CH2]C(N)=O	3.866
C-O	C[O] + [CH2]OC(=O)CC(N)=O	3.858
C-C	[CH2]C(=O)OCOC + N[C]=O	3.650
C-O	[CH3] + NC(=O)CC(=O)OC[O]	3.590

O=C1OCC(C2CC2)C1F

bond	radicals formed	bond dissociation enthalpy (eV)
C-H	O=C1OCC(C2[CH]C2)C1F + [H]	4.730
C-H	O=C1OCC([C]2CC2)C1F + [H]	4.640
C-F	O=C1[CH]C(C2CC2)CO1 + [F]	4.519
C-C	O=C1OC[CH]C1F + [CH]1CC1	4.294
C-H	O=C1O[CH]C(C2CC2)C1F + [H]	4.269
C-H	O=C1OC[C](C2CC2)C1F + [H]	4.118
C-H	O=C1OCC(C2CC2)[C]1F + [H]	4.070

COC(=O)C1CC(N(C)C)C(C(=O)CNC(C)=O)CN1

bond	radicals formed	bond dissociation enthalpy (eV)
N-H	COC(=O)C1CC(N(C)C)C(C(=O)C[N]C(C)=O)CN1 + [H]	4.726
C-H	COC(=O)C1[CH]C(N(C)C)C(C(=O)CNC(C)=O)CN1 + [H]	4.434
C-O	C[O] + CC(=O)NCC(=O)C1CNC([C]=O)CC1N(C)C	4.429
C-H	[CH2]OC(=O)C1CC(N(C)C)C(C(=O)CNC(C)=O)CN1 + [H]	4.421
C-N	COC(=O)C1CC(N(C)C)C(C(=O)C[NH])CN1 + C[C]=O	4.348
N-H	COC(=O)C1CC(N(C)C)C(C(=O)CNC(C)=O)C[N]1 + [H]	4.330
C-H	[CH2]C(=O)NCC(=O)C1CNC(C(=O)OC)CC1N(C)C + [H]	4.318
C-H	[CH2]N(C)C1CC(C(=O)OC)NCC1C(=O)CNC(C)=O + [H]	4.154
C-H	COC(=O)C1CC(N(C)C)C(C(=O)CNC(C)=O)[CH]N1 + [H]	4.048
C-H	COC(=O)C1C[C](N(C)C)C(C(=O)CNC(C)=O)CN1 + [H]	4.016
C-H	COC(=O)C1CC(N(C)C)[C](C(=O)CNC(C)=O)CN1 + [H]	4.003
C-N	[CH2]C(=O)C1CNC(C(=O)OC)CC1N(C)C + CC([NH])=O	3.994
C-C	COC(=O)C1CC(N(C)C)C(C(=O)CN[C]=O)CN1 + [CH3]	3.914
C-C	CO[C]=O + CC(=O)NCC(=O)C1CN[CH]CC1N(C)C	3.823
C-C	COC(=O)C1CC(N(C)C)[CH]CN1 + CC(=O)NC[C]=O	3.811
C-H	COC(=O)C1CC(N(C)C)C(C(=O)[CH]NC(C)=O)CN1 + [H]	3.577
C-C	COC(=O)C1CC(N(C)C)C([C]=O)CN1 + [CH2]NC(C)=O	3.526
C-N	COC(=O)C1C[CH]C(C(=O)CNC(C)=O)CN1 + C[N]C	3.477
C-N	C[N]C1CC(C(=O)OC)NCC1C(=O)CNC(C)=O + [CH3]	3.425

COc1nnc2nnccc2c1SC1CC1NC(=O)c1nnco1

bond	radicals formed	bond dissociation enthalpy (eV)
C-H	COc1nnc2nnccc2c1SC1CC1NC(=O)c1nn[c]o1 + [H]	5.295
C-H	COc1nnc2nnc[c]c2c1SC1CC1NC(=O)c1nnco1 + [H]	4.831
C-H	COc1nnc2nn[c]cc2c1SC1CC1NC(=O)c1nnco1 + [H]	4.831
C-N	COc1nnc2nnccc2c1SC1[CH]C1 + [NH]C(=O)c1nnco1	4.806
C-C	COc1nnc2nnccc2c1SC1CC1N[C]=O + [c]1nnco1	4.776
C-H	COc1nnc2nnccc2c1SC1[CH]C1NC(=O)c1nnco1 + [H]	4.756
C-O	C[O] + O=C(NC1CC1Sc1[c]nnc2nnccc12)c1nnco1	4.613
N-H	COc1nnc2nnccc2c1SC1CC1[N]C(=O)c1nnco1 + [H]	4.549
C-H	COc1nnc2nnccc2c1SC1C[C]1NC(=O)c1nnco1 + [H]	4.419
C-H	COc1nnc2nnccc2c1S[C]1CC1NC(=O)c1nnco1 + [H]	4.384
C-H	[CH2]Oc1nnc2nnccc2c1SC1CC1NC(=O)c1nnco1 + [H]	4.374
C-N	COc1nnc2nnccc2c1SC1CC1[NH] + O=[C]c1nnco1	4.366
C-S	COc1[c]c2ccnnc2nn1 + O=C(NC1CC1[S])c1nnco1	3.783
C-S	COc1nnc2nnccc2c1[S] + O=C(NC1[CH]C1)c1nnco1	3.432
C-O	[CH3] + [O]c1nnc2nnccc2c1SC1CC1NC(=O)c1nnco1	2.925